Calculated bond dissociation enthalpies (gas phase, 298.15 K, machine-learned potential, ±0.02 eV)

CC(=O)c1ccnnc1

bond: radicals formed; bond dissociation enthalpy (eV)
C-C: [CH3] (methyl radical) + O=[C]c1ccnnc1; 3.765
C-C: C[C]=O (acetyl radical) + [c]1ccnnc1; 4.108
C-H: [CH2]C(=O)c1ccnnc1 + [H] (hydrogen atom); 4.177
C-H: CC(=O)c1[c]nncc1 + [H] (hydrogen atom); 4.675
C-H: CC(=O)c1c[c]nnc1 + [H] (hydrogen atom); 4.743
C-H: CC(=O)c1[c]cnnc1 + [H] (hydrogen atom); 4.808

CC(=O)c1ccnnn1

C-C: [CH3] (methyl radical) + O=[C]c1ccnnn1; 3.941
C-C: C[C]=O (acetyl radical) + [c]1ccnnn1; 4.018
C-H: [CH2]C(=O)c1ccnnn1 + [H] (hydrogen atom); 4.133
C-H: CC(=O)c1c[c]nnn1 + [H] (hydrogen atom); 4.687
C-H: CC(=O)c1[c]cnnn1 + [H] (hydrogen atom); 4.939

CC(=O)c1ccsn1

C-C: [CH3] (methyl radical) + O=[C]c1ccsn1; 3.853
C-H: [CH2]C(=O)c1ccsn1 + [H] (hydrogen atom); 4.154
C-C: C[C]=O (acetyl radical) + [c]1ccsn1; 4.215
C-H: CC(=O)c1c[c]sn1 + [H] (hydrogen atom); 5.088
C-H: CC(=O)c1[c]csn1 + [H] (hydrogen atom); 5.122